## Tautomers (computed, gas phase, 298.15 K, ±1.5 to 3 kJ/mol)

tautomer A	tautomer B	ΔH (A to B) (kJ/mol)	ΔG (A to B) (kJ/mol)
OCC(NBr)=C(O)O	O=C(O)C(CO)NBr	-75.5	-73.7
OC(O)=CCCCCCc1ccccc1	O=C(O)CCCCCCc1ccccc1	-110.6	-107.6
CC(C)(C)C1=CC(=S)CC(C2CC2)=N1	CC(C)(C)c1cc(S)cc(C2CC2)n1	-90.2	-89.5
CC(C)(C)c1cc(=S)cc(C2CC2)[nH]1	CC(C)(C)c1cc(S)cc(C2CC2)n1	-35.7	-36.8
ON=c1cc[nH]cc1	ONc1ccncc1	-14.0	-13.6
CC(O)=NCC(C)OC(=O)CB(O)O	CC(=O)NCC(C)OC(=O)CB(O)O	-58.1	-64.9
CC(O)=NCC(C)OC(O)=CB(O)O	CC(=O)NCC(C)OC(=O)CB(O)O	-135.0	-141.0
C=C(O)NCC(C)OC(O)=CB(O)O	CC(=O)NCC(C)OC(=O)CB(O)O	-195.7	-201.3
C=C(O)NCC(C)OC(=O)CB(O)O	CC(=O)NCC(C)OC(=O)CB(O)O	-106.9	-113.4
OC=C1CC(=C(O)O)CCC1C(F)(F)F	O=CC1CC(C(=O)O)CCC1C(F)(F)F	-138.8	-134.1
O=C(O)C1CCC(C(F)(F)F)C(=CO)C1	O=CC1CC(C(=O)O)CCC1C(F)(F)F	-30.6	-26.8
O=CC1CC(=C(O)O)CCC1C(F)(F)F	O=CC1CC(C(=O)O)CCC1C(F)(F)F	-90.9	-91.4
S=c1[nH]cccc1Br	Sc1ncccc1Br	-14.0	-15.0
COC(=O)c1cc(C(O)=Nc2cccnn2)cnn1	COC(=O)c1cc(C(=O)Nc2cccnn2)cnn1	-11.1	-13.8
COC(=O)c1cc(C(=O)N=c2cccn[nH]2)cnn1	COC(=O)c1cc(C(=O)Nc2cccnn2)cnn1	0.6	-1.9